Calculated enthalpies of isomers (gas phase, 298.15 K):

**C8H14O2S (±0.9 kJ/mol)**

isomer: enthalpy above the lowest of these (kJ/mol)
CC(C)(C)/C(O)=C\C(=O)CS: 60.9
CC(C)(C)/C(O)=C/C(=O)CS: 0.0

**C15H26N2O2S (±4 kJ/mol)**

C=C[C@@]1(CN)[C@@H](SC)O[C@@](C=O)(CC)C[C@@H]2CCN[C@H]21: 182.6
C1CO[C@@H](OC[C@@H]2NCC[C@@H]3[C@H]4CC[C@H]4CC[C@H]3S2)N1: 179.5
CCO[C@@](C)(c1cnc(S)c(OCCN)c1C)C(C)C: 104.5
C[C@@H]1CC[C@@](N)(C=O)[C@@H]2C[C@H](C(=O)CN)SCC[C@@H]2C1: 71.6
O=C(N[C@@H]1NCCO1)[C@@H]1C[C@@H]2CCCCC[C@H]2CCS1: 30.8
COC(=O)[C@@]12CCNC[C@@H]1C[C@H](C[C@@H]1CNCSC1)C2: 23.6
COC(=O)[C@@H]1CCCC[C@@H]2N[C@@H]3N[C@H](C(C)C)S[C@@H]3[C@@H]21: 7.2
O=C(N[C@@H]1CSCC[C@@H]2NCCC[C@@H]21)[C@H]1CCCCO1: 0.0

**C6H13O2P (±0.8 kJ/mol)**

CP(C)[C@@H](O)/C=C/CO: 4.2
CP(C)[C@@H](O)/C=C\CO: 0.0

**C14H10F3N3O3 (±1.4 kJ/mol)**

COc1ccc(/N=C\C(=O)c2cccc(OC(F)(F)F)n2)cn1: 3.6
COc1ccc(/N=C/C(=O)c2cccc(OC(F)(F)F)n2)cn1: 0.0

**C9H8F3NO3 (±1.1 kJ/mol)**

NC(=O)c1coc(/C=C\COC(F)(F)F)c1: 5.9
NC(=O)c1coc(/C=C/COC(F)(F)F)c1: 0.0

**C16H19N5O2 (±1.4 kJ/mol)**

C[C@@H](c1cc(OCc2ccccn2)on1)N(C#N)[C@@H]1CCNC1: 9.9
C[C@@H](c1cc(OCc2ccccn2)on1)N(C#N)[C@H]1CCNC1: 0.0